Geometry (computed, gas phase, Å, at the energy minimum):

CP(C)[C@@H](CO)c1cc(OC(F)(F)F)cc2ccccc12, C15H16F3O2P:

Rotational constants (GHz): 0.334, 0.211, 0.158

37
CP(C)[C@@H](CO)c1cc(OC(F)(F)F)cc2ccccc12
C -2.6198 -1.3614 -2.0367
C -1.3341 -1.1757 -1.4703
H -0.3269 1.8727 1.0624
H 1.0623 2.0861 -1.5517
H -0.4773 -2.9547 -2.3783
F 3.6752 -3.5409 -2.4769
F 2.1281 -2.5576 -3.6068
H -2.7844 -2.2214 -2.6721
C 0.8785 2.0575 3.5701
H -4.1884 1.3575 -0.7852
C 1.6365 2.1452 0.3001
C 0.2113 0.1135 -0.0507
C -0.4924 -0.2982 2.9797
C -1.0878 -0.0517 -0.6298
O 1.9486 -2.8315 -1.4025
P 1.0745 0.5504 2.5361
H 1.8656 2.9552 0.9906
C -3.6312 -0.4722 -1.7901
C 1.1953 -0.8069 -0.3424
C 0.5480 1.2477 0.8870
H -1.3570 0.3593 2.8720
C 2.7713 -2.5809 -2.4386
H -4.6078 -0.6227 -2.2275
F 3.4010 -1.4099 -2.3198
H -2.0038 1.7317 0.2009
C -2.1586 0.8546 -0.4075
C -3.3928 0.6495 -0.9691
H 2.5537 1.5703 0.1427
C -0.2979 -2.0999 -1.7419
C 0.9303 -1.8933 -1.1899
H 2.1799 -0.7197 0.0961
H -0.4297 -0.6350 4.0139
H -0.6316 -1.1730 2.3460
H 0.9413 1.7710 4.6197
O 1.2175 2.7728 -0.8982
H 1.6836 2.7633 3.3724
H -0.0809 2.5485 3.3966

CO[N@@]1C[C@@H]1Cl, C3H6ClNO:

Rotational constants (GHz): 6.190, 1.700, 1.423

12
CO[N@@]1C[C@@H]1Cl
N -0.2883 -0.0964 0.5916
H -2.3167 0.3531 1.1268
H -0.7670 -0.2386 -1.5158
H 1.8815 -0.7967 -0.6079
C -1.1325 -0.5006 -0.5362
Cl -1.8213 -2.0992 -0.4569
H 2.1689 -0.3302 1.0861
H -1.5282 1.5803 -0.0046
O 0.7321 0.7812 0.0979
C 1.9409 0.0421 0.0885
C -1.5784 0.5685 0.3703
H 2.7090 0.7366 -0.2399

CC(=O)CC[C@@H](CC=O)[C@@H]1CO1, C9H14O3:

Rotational constants (GHz): 1.452, 0.590, 0.488

26
CC(=O)CC[C@@H](CC=O)[C@@H]1CO1
H -1.4772 -3.0650 -0.7414
H 0.7750 -1.5726 2.9335
H 1.4247 1.6308 1.7763
H 0.2877 2.2154 -0.2066
C 0.5413 1.1585 -0.1362
H -1.5468 2.4040 -3.4317
H -1.5508 0.0085 -2.6502
C -1.5458 -2.0381 -0.4075
H -2.5446 -1.6231 -0.3399
C -1.4695 2.0805 -2.3781
C -0.4145 -1.1325 -0.5958
C -0.6268 0.3524 -0.7105
O 2.4420 -0.8239 0.5570
C 0.8699 0.8111 1.3091
C 1.7365 -1.0711 2.8170
H 1.8202 -0.3266 3.6089
H -0.0343 0.6765 1.9048
H 2.5399 -1.7973 2.8917
O -0.6874 -1.7081 0.6897
H 1.4321 0.9871 -0.7449
H -1.5286 0.5956 -0.1415
O -1.8755 2.7931 -1.4930
C 1.7516 -0.4138 1.4654
C -0.8663 0.7180 -2.1705
H 0.0607 0.6671 -2.7505
H 0.4864 -1.5266 -1.0552

CC(=O)CC[C@@H](CC=O)[C@H]1CO1, C9H14O3:

Rotational constants (GHz): 0.895, 0.788, 0.488

26
CC(=O)CC[C@@H](CC=O)[C@H]1CO1
O 0.0279 -0.7664 -3.0193
O 1.1416 2.3071 -0.1105
H 2.0299 2.2963 2.2502
H -1.3085 1.7421 -0.3075
C -0.9140 1.3631 0.6337
H -1.7838 -0.8090 -1.9332
C 0.4703 1.9396 0.8315
O 0.7297 -2.9879 1.8267
H 0.8598 1.0433 2.7447
H 0.4956 -2.6850 -1.3052
C -0.0779 -0.7606 -0.5437
H -1.8983 -0.5480 0.5709
C -0.3053 0.6005 -2.7399
H 0.3975 2.7340 2.8056
C 0.9846 2.0048 2.2455
H -1.0046 1.0446 -3.4364
C 0.0885 -2.2794 -0.3767
H -0.8701 -2.7520 -0.1606
H -0.4657 -0.5389 1.5643
C -0.7503 -0.4781 -1.8600
H 0.9157 -0.3034 -0.5867
C -0.8738 -0.1712 0.6206
H 0.5211 1.2211 -2.4183
H -1.5646 1.6922 1.4453
C 1.0478 -2.5706 0.7384
H 2.1071 -2.3380 0.5206

CS(=O)(=O)/C=C/C=C/C=C/Cl, C7H9ClO2S:

Rotational constants (GHz): 3.943, 0.186, 0.185

20
CS(=O)(=O)/C=C/C=C/C=C/Cl
H -1.4889 0.2541 3.5129
H -1.2184 -0.3251 -4.0080
C -0.1787 -0.6024 -3.8579
S 0.6169 0.6435 -2.8911
C -0.4210 0.2943 1.0210
Cl -0.5977 -0.5470 6.0952
H -1.3116 1.0633 -1.4843
H -0.0891 -1.5582 -3.3504
H -1.4394 0.6646 1.0530
C 0.1760 -0.1204 2.1562
H 1.1644 -0.9129 4.5514
C -0.3097 0.6619 -1.4066
C 0.1511 -0.5398 4.5502
O 1.9427 0.1871 -2.5922
H 0.3466 -0.6218 -4.8104
C -0.4714 -0.1102 3.4470
H 1.1966 -0.4855 2.1105
C 0.2498 0.2602 -0.2574
H 1.2705 -0.1051 -0.2891
O 0.4112 1.8994 -3.5502